A distorted molecule: computed positions (bohr) and forces (hartree/bohr, ±0.00018); atoms in the order of the SMILES, hydrogens last

# C#Cc1ncccc1C#CC

Energy above the relaxed shape: 0.0265 hartree

atom x y z Fx Fy Fz
C1 3.777 -2.125 -4.103 0.0023 -0.0036 -0.0072
C2 3.227 -0.737 -2.353 0.0069 -0.0088 -0.0202
C3 2.539 0.949 -0.374 -0.0088 0.0164 0.0259
N4 4.280 2.657 0.449 0.0140 -0.0602 -0.0636
C5 3.807 4.065 2.327 -0.0307 0.0329 0.0321
C6 1.505 4.124 3.528 -0.0453 -0.0305 0.0119
C7 -0.406 2.367 2.799 0.0496 0.0233 -0.0176
C8 0.075 0.782 0.761 0.0365 -0.0012 -0.0136
C9 -1.640 -1.021 -0.214 0.0789 0.0831 0.0449
C10 -3.209 -2.398 -0.824 -0.1178 -0.1123 -0.0545
C11 -5.199 -4.276 -1.796 0.0577 0.0099 0.0034
H12 4.293 -3.316 -5.731 -0.0070 0.0150 0.0227
H13 5.154 5.421 2.848 0.0230 0.0146 0.0072
H14 1.084 5.310 5.131 0.0048 0.0049 -0.0006
H15 -2.184 2.355 3.610 -0.0311 0.0002 0.0191
H16 -4.406 -5.284 -3.493 -0.0126 0.0131 0.0164
H17 -5.575 -5.651 -0.340 -0.0013 -0.0041 0.0036
H18 -6.859 -3.240 -2.178 -0.0191 0.0072 -0.0100

Bond to hydrogen, length, relaxed length, force on H away from its neighbour:
C1–H12 2.082 2.005 -0.0281
C5–H13 1.981 2.044 0.0275
C6–H14 2.038 2.042 0.0014
C7–H15 1.954 2.040 0.0362
C11–H16 2.127 2.056 -0.0240
C11–H17 2.038 2.057 0.0056
C11–H18 1.994 2.055 0.0216